## Conformers (calculated, gas phase, atoms numbered as in the SMILES, hydrogens last, machine-learned potential, ±0.4 kJ/mol)

### CN(CC(F)(F)F)C(=O)CO

| conformer | shape | relative energy (kJ/mol) |
| --- | --- | --- |
| 1 | C1-N2-C3-C4 -75°; N2-C3-C4-F5 63°; C1-N2-C8-O9 177°; N2-C8-C10-O11 179°; C8-C10-O11-H19 1°; hydrogen bond O11-H···O9 1.96 Å | 0.00 |
| 2 | C1-N2-C3-C4 -77°; N2-C3-C4-F5 -178°; C1-N2-C8-O9 -1°; N2-C8-C10-O11 179°; C8-C10-O11-H19 -1°; hydrogen bond O11-H···O9 1.95 Å | 2.48 |
| 3 | C1-N2-C3-C4 -78°; N2-C3-C4-F5 61°; C1-N2-C8-O9 0°; N2-C8-C10-O11 58°; C8-C10-O11-H19 68° | 15.39 |
| 4 | C1-N2-C3-C4 -77°; N2-C3-C4-F5 -56°; C1-N2-C8-O9 -178°; N2-C8-C10-O11 55°; C8-C10-O11-H19 68° | 17.01 |

### CN(CC(F)(F)F)C(=O)COC(F)(F)F

| conformer | shape | relative energy (kJ/mol) |
| --- | --- | --- |
| 1 | C1-N2-C3-C4 78°; N2-C3-C4-F5 -61°; C1-N2-C8-O9 -2°; N2-C8-C10-O11 -49°; C8-C10-O11-C12 -79° | 0.00 |
| 2 | C1-N2-C3-C4 77°; N2-C3-C4-F5 179°; C1-N2-C8-O9 -1°; N2-C8-C10-O11 -58°; C8-C10-O11-C12 -179° | 0.66 |
| 3 | C1-N2-C3-C4 77°; N2-C3-C4-F5 56°; C1-N2-C8-O9 177°; N2-C8-C10-O11 -57°; C8-C10-O11-C12 170° | 1.13 |
| 4 | C1-N2-C3-C4 -88°; N2-C3-C4-F5 63°; C1-N2-C8-O9 -179°; N2-C8-C10-O11 -60°; C8-C10-O11-C12 174° | 1.20 |
| 5 | C1-N2-C3-C4 -87°; N2-C3-C4-F5 64°; C1-N2-C8-O9 -179°; N2-C8-C10-O11 -52°; C8-C10-O11-C12 -73° | 1.32 |

### CN(CC(F)(F)F)C(=O)CS(C)(=O)=O

| conformer | shape | relative energy (kJ/mol) |
| --- | --- | --- |
| 1 | C1-N2-C3-C4 93°; N2-C3-C4-F5 -178°; C1-N2-C8-O9 -2°; N2-C8-C10-S11 -96°; C8-C10-S11-C12 -65° | 0.00 |
| 2 | C1-N2-C3-C4 -79°; N2-C3-C4-F5 -58°; C1-N2-C8-O9 -175°; N2-C8-C10-S11 -96°; C8-C10-S11-C12 -65° | 0.85 |
| 3 | C1-N2-C3-C4 79°; N2-C3-C4-F5 59°; C1-N2-C8-O9 -178°; N2-C8-C10-S11 -93°; C8-C10-S11-C12 -59° | 2.41 |
| 4 | C1-N2-C3-C4 -78°; N2-C3-C4-F5 -176°; C1-N2-C8-O9 176°; N2-C8-C10-S11 87°; C8-C10-S11-C12 55° | 3.23 |

### CN(CC(F)(F)F)C(=O)Cc1ccc(F)cc1

| conformer | shape | relative energy (kJ/mol) |
| --- | --- | --- |
| 1 | C1-N2-C3-C4 -75°; N2-C3-C4-F5 -56°; C1-N2-C8-O9 177°; N2-C8-C10-C11 69°; C8-C10-C11-C12 -140° | 0.00 |
| 2 | C1-N2-C3-C4 -76°; N2-C3-C4-F5 -179°; C1-N2-C8-O9 -179°; N2-C8-C10-C11 -84°; C8-C10-C11-C12 -48° | 0.73 |
| 3 | C1-N2-C3-C4 -88°; N2-C3-C4-F5 60°; C1-N2-C8-O9 2°; N2-C8-C10-C11 81°; C8-C10-C11-C12 44° | 1.47 |